Binding of pairs of molecules, computed (isolated molecules, best geometry found, against the relaxed molecules far apart, ±0.1 kcal/mol)

pair,binding energy (kcal/mol),closest contact
C[C@@H](F)[C@@H]1CO1 with CSC,4.7,O···H 2.57 Å
C#N with c1ccc2ccccc2c1,4.4,H···C 2.60 Å
[C-]#N with CC(C)C,6.4,N···H 2.53 Å
N=C=NCO with CC#N,10.6,H···N 2.01 Å
c1cc[nH+]cc1 with COC,19.6,H···O 1.61 Å
C/N=C/CF with O=c1cc[nH]c(=O)[nH]1,10.4,N···H 1.91 Å
[SH-] with [H][H],2.0,S···H 2.84 Å
NCC(=O)S with Cl,7.5,N···H 1.70 Å